Dissociation curves (calculated, gas phase, molecules kept rigid in the shapes that they have in contact, zero with the same shapes far apart, ±0.1 kcal/mol)

**CS[C@@H](C)Cl and c1cnc[nH]1, S···C**

distance (Å),energy (kcal/mol)
3.26,-3.2
3.46,-5.5
3.66,-6.1
3.86,-5.8
4.06,-5.1
4.36,-4.0
4.66,-3.1
5.16,-1.9
5.66,-1.3
6.66,-0.6
7.66,-0.3
9.66,-0.1

**acetylene (C#C) and hydrazine (NN), C···N**

distance (Å),energy (kcal/mol)
2.81,-1.5
3.01,-3.6
3.21,-4.1
3.41,-3.8
3.61,-3.3
3.91,-2.5
4.21,-1.8
4.71,-1.0
5.21,-0.6
6.21,-0.3
7.21,-0.1
9.21,0.0

**NC[P@@H]O and benzonitrile (N#Cc1ccccc1), H···N**

distance (Å),energy (kcal/mol)
1.56,-3.3
1.76,-7.1
1.96,-7.9
2.16,-7.5
2.36,-6.6
2.66,-5.1
2.96,-3.9
3.46,-2.4
3.96,-1.6
4.96,-0.8
5.96,-0.4
7.96,-0.2

**C#CCCC=S and pyrrole (c1cc[nH]c1), C···N**

distance (Å),energy (kcal/mol)
2.86,-2.9
3.06,-5.3
3.26,-5.9
3.46,-5.6
3.66,-4.9
3.96,-3.8
4.26,-2.8
4.76,-1.6
5.26,-1.0
6.26,-0.3
7.26,-0.1
9.26,0.0